**Bonds broken and formed, computed (isolated molecules, 298.15 K, bond dissociation enthalpies in kJ/mol, from a machine-learned potential, ±2 kJ/mol)**

CCCCCC(C)(C)C + ammonia, N -> CCCCCN + isobutane, CC(C)C; broken C-C in CCCCCC(C)(C)C 358.6, N-H in ammonia, N 448.6; formed C-N in CCCCCN 356.8, C-H in isobutane, CC(C)C 404.9; ΔH 807.2 - 761.7 = 45.5 kJ/mol